## Proton affinities, calculated (isolated molecules, 298.15 K, from a machine-learned potential, ±2 kJ/mol)

### C#CCC(=O)OCC1CC1

ion formed	atom	proton affinity (kJ/mol)
C#CCC(=[OH+])OCC1CC1	O	852.6
C#CCC(=O)[OH+]CC1CC1	O	759.2

### COc1cccc2cc(S(C)(=O)=O)[nH]c12

ion formed	atom	proton affinity (kJ/mol)
COc1cccc2cc(S(C)(=O)=[OH+])[nH]c12	O	832.7
C[OH+]c1cccc2cc(S(C)(=O)=O)[nH]c12	O	764.2